**Binding of pairs of molecules, calculated (gas phase, best geometry found, against the relaxed molecules far apart, ±0.004 eV)**

pair	binding energy (eV)
Fc1ccco1 with Oc1ccccc1	0.185